Distorted molecules: calculated positions (Å) and forces (eV/Å, ±0.009); atoms in the order of the SMILES, hydrogens last

CC[C@@H](Cl)[C@@H]1CO1

Energy above the relaxed shape: 0.271 eV

| atom | x (Å) | y (Å) | z (Å) | Fx (eV/Å) | Fy (eV/Å) | Fz (eV/Å) |
| --- | --- | --- | --- | --- | --- | --- |
| C1 | -0.132 | 2.432 | 0.043 | 0.700 | -0.257 | 0.617 |
| C2 | 0.570 | 1.088 | 0.132 | -1.342 | -0.719 | 2.789 |
| C3 | -0.275 | -0.071 | -0.357 | -0.174 | -0.666 | 1.062 |
| Cl4 | -0.564 | 0.017 | -2.083 | -0.264 | 0.248 | -0.961 |
| C5 | 0.390 | -1.410 | -0.127 | -0.804 | -0.155 | 1.744 |
| C6 | -0.419 | -2.585 | 0.226 | 0.762 | -0.110 | 0.307 |
| O7 | 0.262 | -1.864 | 1.297 | -0.007 | -0.001 | -1.808 |
| H8 | 0.517 | 3.218 | 0.428 | -0.043 | 0.004 | -0.029 |
| H9 | -0.343 | 2.641 | -0.982 | -0.366 | 0.281 | -0.626 |
| H10 | -1.039 | 2.431 | 0.639 | -0.187 | 0.009 | -0.070 |
| H11 | 1.468 | 1.059 | -0.375 | 1.912 | 0.212 | -1.281 |
| H12 | 0.850 | 0.821 | 1.219 | -0.579 | 0.484 | -1.411 |
| H13 | -1.258 | -0.088 | 0.157 | 0.525 | 0.053 | -0.347 |
| H14 | 1.378 | -1.547 | -0.545 | 0.027 | -0.018 | -0.025 |
| H15 | 0.015 | -3.581 | 0.011 | -0.486 | 0.682 | 0.208 |
| H16 | -1.507 | -2.507 | 0.272 | 0.323 | -0.046 | -0.165 |

Bond to hydrogen, length, relaxed length, force on H away from its neighbour:
C1–H8 1.090 1.089 -0.033
C1–H9 1.067 1.089 0.729
C1–H10 1.085 1.090 0.118
C2–H11 1.032 1.092 2.288
C2–H12 1.154 1.093 -1.582
C3–H13 1.109 1.091 -0.627
C5–H14 1.081 1.084 0.037
C6–H15 1.108 1.081 -0.844
C6–H16 1.092 1.082 -0.332

C=CC/C=C(\C)C1CC1

Energy above the relaxed shape: 1.273 eV

| atom | x (Å) | y (Å) | z (Å) | Fx (eV/Å) | Fy (eV/Å) | Fz (eV/Å) |
| --- | --- | --- | --- | --- | --- | --- |
| C1 | -1.002 | -0.559 | -2.897 | 0.016 | 0.034 | 0.012 |
| C2 | -0.756 | -1.718 | -2.290 | 0.023 | -0.035 | 0.024 |
| C3 | -0.092 | -1.881 | -0.949 | 0.082 | -0.286 | -0.205 |
| C4 | 0.475 | -0.617 | -0.373 | 6.176 | -8.186 | -8.261 |
| C5 | -0.078 | 0.117 | 0.362 | -8.246 | 11.049 | 10.955 |
| C6 | -1.569 | 0.031 | 0.928 | 1.254 | -0.761 | -1.009 |
| C7 | 0.504 | 1.436 | 1.005 | 0.310 | -1.525 | -0.955 |
| C8 | 1.135 | 1.383 | 2.376 | -0.119 | -0.258 | -0.219 |
| C9 | 1.990 | 1.554 | 1.149 | 0.060 | 0.319 | 0.077 |
| H10 | -0.721 | 0.384 | -2.446 | -0.011 | -0.014 | -0.014 |
| H11 | -1.492 | -0.531 | -3.859 | -0.001 | 0.010 | -0.002 |
| H12 | -1.058 | -2.640 | -2.777 | 0.007 | 0.026 | 0.018 |
| H13 | -0.810 | -2.333 | -0.261 | 0.028 | 0.034 | -0.001 |
| H14 | 0.711 | -2.617 | -1.053 | -0.023 | 0.000 | -0.008 |
| H15 | 1.476 | -0.357 | -0.692 | 0.193 | -0.149 | -0.150 |
| H16 | -2.157 | 0.918 | 0.686 | 0.310 | 0.041 | -0.150 |
| H17 | -2.055 | -0.825 | 0.469 | -0.297 | -0.028 | 0.104 |
| H18 | -1.603 | -0.083 | 2.013 | 0.296 | -0.015 | -0.100 |
| H19 | -0.023 | 2.359 | 0.790 | -0.117 | -0.221 | -0.158 |
| H20 | 1.005 | 2.228 | 3.034 | -0.038 | 0.005 | -0.011 |
| H21 | 1.161 | 0.418 | 2.860 | 0.027 | -0.004 | 0.048 |
| H22 | 2.597 | 0.714 | 0.849 | -0.006 | -0.025 | -0.030 |
| H23 | 2.436 | 2.521 | 0.975 | 0.072 | -0.007 | 0.034 |

Bond to hydrogen, length, relaxed length, force on H away from its neighbour:
C1–H10 1.082 1.082 -0.021
C1–H11 1.080 1.080 0.002
C2–H12 1.086 1.086 -0.032
C3–H13 1.092 1.092 -0.033
C3–H14 1.094 1.094 -0.016
C4–H15 1.082 1.082 0.187
C6–H16 1.091 1.091 -0.100
C6–H17 1.086 1.086 0.111
C6–H18 1.092 1.092 -0.107
C7–H19 1.084 1.084 -0.100
C8–H20 1.079 1.079 0.002
C8–H21 1.080 1.080 0.026
C9–H22 1.079 1.079 0.024
C9–H23 1.079 1.079 0.018

CSCC(=O)Cc1ccc(N)cc1

Energy above the relaxed shape: 0.475 eV

| atom | x (Å) | y (Å) | z (Å) | Fx (eV/Å) | Fy (eV/Å) | Fz (eV/Å) |
| --- | --- | --- | --- | --- | --- | --- |
| C1 | -1.518 | -4.026 | -1.786 | -0.714 | -1.406 | 1.821 |
| S2 | -1.778 | -3.051 | -0.235 | -1.770 | -1.823 | -0.741 |
| C3 | -0.297 | -2.185 | -0.192 | 2.018 | 0.584 | -0.853 |
| C4 | -0.306 | -1.200 | -1.371 | -0.466 | 0.960 | 2.983 |
| O5 | 0.254 | -1.415 | -2.385 | 1.193 | -0.838 | -2.429 |
| C6 | -0.999 | 0.129 | -1.117 | -0.705 | 0.086 | 0.471 |
| C7 | -0.205 | 1.002 | -0.163 | 0.434 | -0.029 | 0.219 |
| C8 | -0.679 | 1.286 | 1.125 | -0.941 | -0.059 | -0.216 |
| C9 | 0.024 | 2.088 | 2.018 | 0.244 | -0.798 | -0.855 |
| C10 | 1.284 | 2.530 | 1.638 | 0.537 | 1.477 | 2.612 |
| N11 | 2.085 | 3.273 | 2.600 | -1.050 | -2.592 | -1.611 |
| C12 | 1.780 | 2.253 | 0.399 | 0.527 | -0.071 | -0.931 |
| C13 | 1.065 | 1.514 | -0.509 | -1.301 | -0.794 | 0.013 |
| H14 | -1.352 | -3.401 | -2.603 | 0.192 | 0.999 | -1.274 |
| H15 | -0.680 | -4.708 | -1.648 | 0.163 | 0.212 | 0.057 |
| H16 | -2.395 | -4.684 | -1.950 | 0.289 | 0.685 | 0.169 |
| H17 | -0.273 | -1.673 | 0.748 | -0.029 | 0.532 | 0.503 |
| H18 | 0.606 | -2.827 | -0.227 | -0.521 | 0.219 | -0.183 |
| H19 | -1.104 | 0.623 | -2.084 | -0.152 | -0.056 | 0.081 |
| H20 | -1.998 | -0.070 | -0.663 | 0.607 | 0.210 | -0.452 |
| H21 | -1.681 | 0.925 | 1.413 | 0.617 | 0.125 | -0.150 |
| H22 | -0.360 | 2.264 | 2.995 | -0.185 | 0.232 | 0.504 |
| H23 | 1.522 | 3.738 | 3.254 | -0.499 | 0.859 | 0.781 |
| H24 | 2.750 | 3.824 | 2.138 | 0.837 | 1.026 | -0.300 |
| H25 | 2.741 | 2.614 | 0.102 | 0.505 | 0.228 | 0.020 |
| H26 | 1.462 | 1.290 | -1.482 | 0.173 | 0.032 | -0.236 |

Bond to hydrogen, length, relaxed length, force on H away from its neighbour:
C1–H14 1.042 1.087 1.629
C1–H15 1.089 1.087 0.000
C1–H16 1.109 1.088 -0.660
C3–H17 1.071 1.089 0.695
C3–H18 1.109 1.088 -0.545
C6–H19 1.091 1.088 -0.083
C6–H20 1.115 1.090 -0.765
C8–H21 1.103 1.082 -0.640
C9–H22 1.064 1.082 0.568
N11–H23 0.980 1.007 1.215
N11–H24 0.979 1.007 1.287
C12–H25 1.069 1.083 0.526
C13–H26 1.074 1.083 0.271

CC=C=CC(F)F

Energy above the relaxed shape: 0.080 eV

| atom | x (Å) | y (Å) | z (Å) | Fx (eV/Å) | Fy (eV/Å) | Fz (eV/Å) |
| --- | --- | --- | --- | --- | --- | --- |
| C1 | -1.989 | 0.997 | 0.801 | 0.028 | 0.094 | 0.305 |
| C2 | -1.413 | -0.226 | 0.188 | -0.195 | -0.168 | -0.151 |
| C3 | -0.151 | -0.521 | 0.160 | 1.291 | -0.207 | 0.355 |
| C4 | 1.142 | -0.777 | 0.171 | 0.247 | -0.506 | -0.649 |
| C5 | 2.006 | -0.367 | -0.993 | 0.000 | 0.994 | 0.363 |
| F6 | 2.634 | -1.392 | -1.609 | -0.367 | -0.297 | 0.079 |
| F7 | 3.024 | 0.421 | -0.512 | -0.119 | 0.013 | -0.012 |
| H8 | -1.201 | 1.636 | 1.173 | 0.113 | 0.165 | 0.174 |
| H9 | -2.665 | 0.744 | 1.613 | 0.009 | -0.065 | 0.136 |
| H10 | -2.566 | 1.552 | 0.086 | -0.264 | 0.271 | -0.427 |
| H11 | -2.078 | -0.931 | -0.273 | -0.344 | -0.240 | -0.125 |
| H12 | 1.682 | -1.357 | 0.929 | -0.529 | 0.273 | -0.103 |
| H13 | 1.455 | 0.234 | -1.727 | 0.127 | -0.327 | 0.054 |

Bond to hydrogen, length, relaxed length, force on H away from its neighbour:
C1–H8 1.081 1.087 0.240
C1–H9 1.086 1.089 0.111
C1–H10 1.073 1.090 0.566
C2–H11 1.073 1.085 0.425
C4–H12 1.097 1.082 -0.476
C5–H13 1.097 1.087 -0.279